## Computed geometry of O[C@H](/C=C/CF)C1CC1, C7H11FO (isolated molecules, Å, at the energy minimum)

20
C7H11FO
H -0.159 -3.174 -0.591
C 0.463 -1.060 -0.879
H -1.979 -1.201 -1.023
H -1.794 1.875 0.035
H -0.612 -1.279 0.929
C 1.621 -1.867 -0.376
H -0.320 3.944 0.320
H 1.671 -2.056 0.686
O -1.831 -0.412 -0.498
C -0.847 1.888 0.561
H -1.157 3.576 1.835
C -0.426 3.204 1.115
H 2.575 -1.741 -0.862
H 0.806 0.778 1.207
H 0.729 -2.871 -2.152
H 0.645 -0.399 -1.715
C 0.518 -2.540 -1.147
F 0.792 3.117 1.767
C -0.140 0.769 0.680
C -0.554 -0.550 0.107

Rotational constants (GHz): 3.233, 0.761, 0.642